Electron affinities of radicals, computed (isolated molecules, 298.15 K, from a machine-learned potential, ±0.6 kcal/mol)

radical	anion	electron affinity (kcal/mol)
COC(=O)[CH]NC(=O)NCC#N	COC(=O)[CH-]NC(=O)NCC#N	50.1
COC(=O)C[N]C(=O)NCC#N	COC(=O)C[N-]C(=O)NCC#N	74.1
COC(=O)CNC(=O)[N]CC#N	COC(=O)CNC(=O)[N-]CC#N	73.9
COC(=O)CNC(=O)N[CH]C#N	COC(=O)CNC(=O)N[CH-]C#N	45.9
COC(=O)[CH]NC(=O)NCC(C)=O	COC(=O)[CH-]NC(=O)NCC(C)=O	46.7
COC(=O)C[N]C(=O)NCC(C)=O	COC(=O)C[N-]C(=O)NCC(C)=O	68.0
COC(=O)CNC(=O)[N]CC(C)=O	COC(=O)CNC(=O)[N-]CC(C)=O	68.4
COC(=O)CNC(=O)N[CH]C(C)=O	COC(=O)CNC(=O)N[CH-]C(C)=O	46.2
[CH2]C(=O)CNC(=O)NCC(=O)OC	[CH2-]C(=O)CNC(=O)NCC(=O)OC	59.6
COC(=O)[CH]NC(=O)NCC(C)C	COC(=O)[CH-]NC(=O)NCC(C)C	32.6
COC(=O)C[N]C(=O)NCC(C)C	COC(=O)C[N-]C(=O)NCC(C)C	62.8
COC(=O)CNC(=O)[N]CC(C)C	COC(=O)CNC(=O)[N-]CC(C)C	61.2
COC(=O)[CH]NC(=O)NCC(N)=O	COC(=O)[CH-]NC(=O)NCC(N)=O	47.0
COC(=O)C[N]C(=O)NCC(N)=O	COC(=O)C[N-]C(=O)NCC(N)=O	72.9
COC(=O)CNC(=O)[N]CC(N)=O	COC(=O)CNC(=O)[N-]CC(N)=O	69.5
COC(=O)CNC(=O)N[CH]C(N)=O	COC(=O)CNC(=O)N[CH-]C(N)=O	41.8
COC(=O)CNC(=O)NCC([NH])=O	COC(=O)CNC(=O)NCC([NH-])=O	81.5